Bond strengths (computed, isolated molecules, 298.15 K, machine-learned potential, ±0.6 kcal/mol)

**CC(=O)NCC(=O)C=CCC(=O)O**

bond: radicals formed | bond dissociation enthalpy (kcal/mol)
C-C: [CH2]C=CC(=O)CNC(C)=O + O=[C]O | 74.2
C-C: [CH2]NC(C)=O + O=[C]C=CCC(=O)O | 78.9
C-H: CC(=O)N[CH]C(=O)C=CCC(=O)O + [H] | 80.2
C-H: CC(=O)NCC(=O)C=C[CH]C(=O)O + [H] | 81.6
C-C: [CH3] + O=[C]NCC(=O)C=CCC(=O)O | 89.1
C-N: CC([NH])=O + [CH2]C(=O)C=CCC(=O)O | 91.2
C-C: [CH]=CC(=O)CNC(C)=O + [CH2]C(=O)O | 97.3
C-N: C[C]=O + [NH]CC(=O)C=CCC(=O)O | 97.5
C-H: [CH2]C(=O)NCC(=O)C=CCC(=O)O + [H] | 98.5
C-C: CC(=O)NC[C]=O + [CH]=CCC(=O)O | 99.2
N-H: CC(=O)[N]CC(=O)C=CCC(=O)O + [H] | 109.0
C-H: CC(=O)NCC(=O)C=[C]CC(=O)O + [H] | 109.5
C-O: CC(=O)NCC(=O)C=CC[C]=O + [OH] | 109.6
O-H: CC(=O)NCC(=O)C=CCC([O])=O + [H] | 110.8
C-H: CC(=O)NCC(=O)[C]=CCC(=O)O + [H] | 111.7

**NCc1ncc(C2CC2)cn1**

C-N: [NH2] + [CH2]c1ncc(C2CC2)cn1 | 75.6
C-H: N[CH]c1ncc(C2CC2)cn1 + [H] | 76.4
C-C: [CH2]N + [c]1ncc(C2CC2)cn1 | 95.0
C-H: NCc1ncc([C]2CC2)cn1 + [H] | 98.1
N-H: [NH]Cc1ncc(C2CC2)cn1 + [H] | 99.8
C-H: NCc1n[c]c(C2CC2)cn1 + [H] | 104.8
C-H: NCc1ncc(C2[CH]C2)cn1 + [H] | 109.0
C-C: NCc1nc[c]cn1 + [CH]1CC1 | 114.6

**CC(=O)ON=Cc1ccc(Cl)cc1**

N-O: CC([O])=O + [N]=Cc1ccc(Cl)cc1 | 51.7
C-O: C[C]=O + [O]N=Cc1ccc(Cl)cc1 | 71.9
C-C: [CH3] + O=[C]ON=Cc1ccc(Cl)cc1 | 92.5
C-Cl: CC(=O)ON=Cc1cc[c]cc1 + [Cl] | 96.9
C-H: [CH2]C(=O)ON=Cc1ccc(Cl)cc1 + [H] | 98.4
C-H: CC(=O)ON=[C]c1ccc(Cl)cc1 + [H] | 104.8
C-C: [CH]=NOC(C)=O + Clc1cc[c]cc1 | 112.8
C-H: CC(=O)ON=Cc1[c]cc(Cl)cc1 + [H] | 113.3
C-H: CC(=O)ON=Cc1c[c]c(Cl)cc1 + [H] | 114.7